# Geometry, computed (isolated molecules, Å, at the energy minimum)

## NC[C@H]1C[C@H](NO)C[C@@H]1NCc1csnn1, C9H17N5OS

Rotational constants (GHz): 0.696, 0.253, 0.209

33
NC[C@H]1C[C@H](NO)C[C@@H]1NCc1csnn1 C9H17N5OS
N -1.048 1.431 2.589
C -1.824 0.358 1.970
C -1.030 -0.350 0.884
C -1.778 -1.602 0.383
C -1.589 -1.631 -1.126
N -0.269 -2.166 -1.464
O -0.304 -3.586 -1.247
C -1.596 -0.149 -1.487
C -0.781 0.528 -0.379
N 0.619 0.637 -0.785
C 1.428 1.389 0.165
C 2.870 1.276 -0.206
C 3.687 2.238 -0.736
S 5.206 1.558 -0.996
N 4.726 0.051 -0.416
N 3.495 0.069 -0.046
H -1.561 1.833 3.363
H -0.898 2.183 1.929
H -2.074 -0.361 2.752
H -2.775 0.700 1.537
H -0.064 -0.630 1.307
H -2.846 -1.504 0.596
H -1.435 -2.521 0.854
H -2.376 -2.200 -1.630
H -0.156 -2.086 -2.470
H 0.462 -3.733 -0.688
H -2.630 0.200 -1.462
H -1.187 0.071 -2.473
H -1.139 1.550 -0.218
H 0.992 -0.305 -0.864
H 1.128 2.438 0.127
H 1.307 1.053 1.203
H 3.440 3.259 -0.968

## NC[C@H]1C[C@@H](NO)C[C@H]1NCc1csnn1, C9H17N5OS

Rotational constants (GHz): 0.804, 0.269, 0.232

33
NC[C@H]1C[C@@H](NO)C[C@H]1NCc1csnn1 C9H17N5OS
N 3.343 2.269 0.096
C 2.392 1.288 -0.425
C 1.875 0.286 0.597
C 1.068 0.915 1.756
C -0.074 -0.071 2.076
N -1.306 0.525 1.539
O -2.407 -0.343 1.814
C 0.281 -1.340 1.301
C 0.969 -0.821 0.032
N 0.029 -0.294 -0.963
C -0.744 -1.352 -1.607
C -2.071 -0.824 -2.042
C -2.484 -0.495 -3.305
S -4.063 0.086 -3.209
N -4.134 -0.109 -1.549
N -3.029 -0.588 -1.091
H 2.901 2.841 0.805
H 4.117 1.800 0.550
H 2.874 0.752 -1.245
H 1.554 1.827 -0.864
H 2.742 -0.223 1.032
H 0.646 1.878 1.452
H 1.692 1.098 2.629
H -0.179 -0.271 3.145
H -1.507 1.355 2.088
H -2.766 -0.507 0.928
H 0.990 -1.928 1.888
H -0.595 -1.959 1.122
H 1.567 -1.592 -0.459
H -0.621 0.306 -0.460
H -0.934 -2.202 -0.939
H -0.199 -1.734 -2.472
H -1.927 -0.572 -4.222